Computed bonds broken and formed (gas phase, 298.15 K, bond dissociation enthalpies in kJ/mol, ±2 kJ/mol)

SC#CCS + CCl → CS + SCC#CCl: ΔH 30.5 kJ/mol
  broken: S-C in SC#CCS 451.2, C-Cl in CCl 349.7
  formed: S-C in CS 311.1, C-Cl in SCC#CCl 459.3

CC(C#N)CN + S → N#CC(CN)CS + [H][H]: ΔH 62.8 kJ/mol
  broken: C-H in CC(C#N)CN 430.4, S-H in S 380.5
  formed: C-S in N#CC(CN)CS 312.7, H-H in [H][H] 435.4

Cc1ccc(C(C)C)o1 + ClCl → Cl + CC(C)c1ccc(CCl)o1: ΔH -109.9 kJ/mol
  broken: H-C in Cc1ccc(C(C)C)o1 361.1, Cl-Cl in ClCl 242.0
  formed: H-Cl in Cl 431.1, C-Cl in CC(C)c1ccc(CCl)o1 281.9

CC(=O)C(O)O + CCl → C + O=C(CCl)C(O)O: ΔH 2.1 kJ/mol
  broken: H-C in CC(=O)C(O)O 402.7, C-Cl in CCl 349.7
  formed: H-C in C 438.0, C-Cl in O=C(CCl)C(O)O 312.3

C=CC(C=O)COC + CCl → CC=O + C=CC(Cl)COC: ΔH -13.0 kJ/mol
  broken: C-C in C=CC(C=O)COC 286.0, C-Cl in CCl 349.7
  formed: C-C in CC=O 353.0, C-Cl in C=CC(Cl)COC 295.7

C=CCOC(C=C)CN + N → NCN + C=CCOCC=C: ΔH 45.5 kJ/mol
  broken: C-C in C=CCOC(C=C)CN 275.6, N-H in N 448.6
  formed: C-N in NCN 342.5, C-H in C=CCOCC=C 336.2

N#CCc1ccncn1 + C → CCC#N + c1cncnc1: ΔH 24.9 kJ/mol
  broken: C-C in N#CCc1ccncn1 383.1, C-H in C 438.0
  formed: C-C in CCC#N 350.1, C-H in c1cncnc1 446.1